Computed electron affinities of radicals (isolated molecules, 298.15 K, ±3 kJ/mol)

radical: anion | electron affinity (kJ/mol)
[C]#Cc1ccccc1Cc1ccccc1: [C-]#Cc1ccccc1Cc1ccccc1 | 324